**Bond strengths of C=CC(C#N)Cc1ccc(Cl)cc1, calculated (gas phase, 298.15 K, from a machine-learned potential, ±0.6 kcal/mol)**

bond	radicals formed	bond dissociation enthalpy (kcal/mol)
C-C	C=C[CH]C#N + [CH2]c1ccc(Cl)cc1	58.1
C-H	C=C[C](C#N)Cc1ccc(Cl)cc1 + [H]	80.6
C-H	C=CC(C#N)[CH]c1ccc(Cl)cc1 + [H]	90.5
C-C	[CH]=C + N#C[CH]Cc1ccc(Cl)cc1	92.8
C-Cl	C=CC(C#N)Cc1cc[c]cc1 + [Cl]	97.0
C-C	[CH2]C(C#N)C=C + Clc1cc[c]cc1	105.4
C-C	C=C[CH]Cc1ccc(Cl)cc1 + [C]#N	105.4
C-H	C=[C]C(C#N)Cc1ccc(Cl)cc1 + [H]	109.8
C-H	[CH]=CC(C#N)Cc1ccc(Cl)cc1 + [H]	112.2
C-H	C=CC(C#N)Cc1[c]cc(Cl)cc1 + [H]	112.8
C-H	C=CC(C#N)Cc1c[c]c(Cl)cc1 + [H]	114.6